**Calculated enthalpies of isomers (isolated molecules, 298.15 K)**

C9H16O2 (±0.009 eV):

isomer,enthalpy above the lowest of these (eV)
C[C@H]1C[C@@H](C(C)(C)C)OC1=O,0.000
C[C@H]1C[C@H](C(C)(C)C)OC1=O,0.039

C12H12 (±0.01 eV):

isomer,enthalpy above the lowest of these (eV)
CC#C[C@H]1C[C@@H]1c1ccccc1,0.000
CC#C[C@H]1C[C@H]1c1ccccc1,0.005

C8H11NO2 (±0.02 eV):

isomer,enthalpy above the lowest of these (eV)
CC(=O)c1occc1[C@H](C)N,0.000
CC(=O)CC=C=CNC(C)=O,0.712
CC#CC/C(O)=C/NC(C)=O,0.908
C#CC(=O)CCC(=O)N(C)C,1.327
CC(=O)C[C@H]1C=C1NC(C)=O,1.328
C=C[C@H](N)OC(=O)CC#CC,1.347
COC/C=N/Cc1ccco1,1.481
C#CCN(C)/C=C/C(=O)OC,1.854

C14H21N3O5 (±0.04 eV):

isomer,enthalpy above the lowest of these (eV)
CC[C@]1(NCOc2cnccn2)CO[C@@H](OC)[C@H](C(=O)O)C1,0.000
NC(=O)[C@H]1CC[C@](O)(C(=O)N[C@@H]2C[C@H]3CCC[C@]32[N+](=O)[O-])C1,1.102